Calculated enthalpies of homolysis of COC1=CC1 (isolated molecules, 298.15 K, some bonds left out, ±1.7 kJ/mol)

bond: radicals formed | enthalpy of homolysis (kJ/mol)
C-O: C[O] + [C]1=CC1 | 409.4
C-H: [CH2]OC1=CC1 + [H] | 414.9
C-H: COC1=[C]C1 + [H] | 470.2
C-H: COC1=C[CH]1 + [H] | 404.4